Distorted molecules, calculated positions (Å) and forces (kJ/mol/Å, ±0.9). Atoms in the order of the SMILES, hydrogens last

OCCCO/C=C\S:

Energy above the relaxed shape: 137.5 kJ/mol

| atom | x (Å) | y (Å) | z (Å) | Fx (kJ/mol/Å) | Fy (kJ/mol/Å) | Fz (kJ/mol/Å) |
| --- | --- | --- | --- | --- | --- | --- |
| O1 | -0.222 | 0.700 | 2.152 | 1.3 | 0.8 | 1.6 |
| C2 | -0.937 | 1.091 | 0.984 | -1.4 | 1.6 | 0.4 |
| C3 | -1.671 | -0.126 | 0.466 | 1.2 | 2.5 | -1.4 |
| C4 | -0.746 | -1.276 | 0.119 | -2.4 | 0.6 | -3.0 |
| O5 | 0.172 | -0.911 | -0.911 | -11.3 | -5.3 | -5.3 |
| C6 | 1.394 | -0.493 | -0.489 | -18.4 | 9.9 | -58.0 |
| C7 | 2.248 | 0.111 | -1.317 | 175.6 | 76.0 | 11.1 |
| S8 | 2.297 | 0.656 | -2.989 | -465.6 | -224.5 | 26.4 |
| H9 | 0.283 | 1.453 | 2.463 | -1.0 | -1.5 | -0.6 |
| H10 | -1.654 | 1.882 | 1.218 | 0.4 | -1.4 | -0.2 |
| H11 | -0.250 | 1.465 | 0.221 | 0.8 | 0.2 | -0.9 |
| H12 | -2.240 | 0.158 | -0.421 | 0.0 | -0.5 | 0.9 |
| H13 | -2.379 | -0.470 | 1.223 | -1.6 | -0.8 | 1.0 |
| H14 | -0.196 | -1.605 | 1.001 | 1.3 | 0.0 | 0.0 |
| H15 | -1.318 | -2.116 | -0.269 | 0.4 | 0.1 | -0.1 |
| H16 | 1.640 | -0.684 | 0.547 | 6.4 | 2.5 | -4.1 |
| H17 | 3.223 | 0.399 | -0.955 | 0.9 | -25.0 | 83.3 |
| H18 | 0.718 | -0.068 | -3.034 | 313.8 | 164.9 | -51.0 |

Bond to hydrogen, length, relaxed length, force on H away from its neighbour:
O1–H9 0.959 0.959 -1.9
C2–H10 1.093 1.093 -1.3
C2–H11 1.093 1.093 1.2
C3–H12 1.091 1.091 -0.9
C3–H13 1.092 1.092 2.0
C4–H14 1.090 1.090 0.7
C4–H15 1.088 1.088 -0.3
C6–H16 1.082 1.082 -2.9
C7–H17 1.079 1.079 22.1
S8–H18 1.738 1.337 -352.5

COC(=O)CC(=C=O)C(C)C:

Energy above the relaxed shape: 46.5 kJ/mol

| atom | x (Å) | y (Å) | z (Å) | Fx (kJ/mol/Å) | Fy (kJ/mol/Å) | Fz (kJ/mol/Å) |
| --- | --- | --- | --- | --- | --- | --- |
| C1 | -2.987 | 2.456 | -0.843 | -79.4 | -193.5 | 319.3 |
| O2 | -1.843 | 1.796 | -1.320 | 21.1 | -5.7 | -3.9 |
| C3 | -1.005 | 1.381 | -0.352 | 137.4 | -13.5 | -83.7 |
| O4 | -1.166 | 1.518 | 0.832 | -17.2 | -7.9 | -45.1 |
| C5 | 0.267 | 0.770 | -1.060 | -116.9 | 130.5 | 99.8 |
| C6 | 1.117 | 0.061 | -0.093 | 167.1 | 16.1 | 30.7 |
| C7 | 2.340 | 0.516 | 0.123 | -66.5 | 10.0 | -47.5 |
| O8 | 3.407 | 0.950 | 0.263 | 49.3 | 9.4 | 21.2 |
| C9 | 0.692 | -1.134 | 0.674 | 53.4 | -182.8 | -21.1 |
| C10 | 0.343 | -2.312 | -0.290 | -40.5 | 87.5 | 58.9 |
| C11 | 1.745 | -1.611 | 1.725 | -225.0 | -166.0 | -95.6 |
| H12 | -3.616 | 2.743 | -1.605 | -86.6 | 52.4 | -190.5 |
| H13 | -2.743 | 3.279 | -0.205 | 34.3 | 59.5 | 17.6 |
| H14 | -3.582 | 1.742 | -0.161 | 80.2 | 91.3 | -99.2 |
| H15 | 0.786 | 1.590 | -1.563 | -4.9 | 3.5 | 24.4 |
| H16 | -0.086 | 0.159 | -1.849 | -40.2 | -81.5 | -74.3 |
| H17 | -0.201 | -0.863 | 1.173 | -92.0 | 19.1 | 75.3 |
| H18 | 1.223 | -2.622 | -0.815 | 49.2 | -27.8 | -31.4 |
| H19 | -0.410 | -2.008 | -1.014 | 2.6 | 11.0 | -14.8 |
| H20 | -0.094 | -3.148 | 0.244 | 12.4 | -16.0 | 23.0 |
| H21 | 2.634 | -1.955 | 1.237 | 62.7 | -2.9 | -18.3 |
| H22 | 1.917 | -0.876 | 2.435 | 63.2 | 145.1 | 114.1 |
| H23 | 1.311 | -2.477 | 2.291 | 36.3 | 62.0 | -58.6 |

Bond to hydrogen, length, relaxed length, force on H away from its neighbour:
C1–H12 1.029 1.084 208.6
C1–H13 1.070 1.086 64.1
C1–H14 1.153 1.086 -156.6
C5–H15 1.093 1.091 -10.9
C5–H16 1.059 1.092 115.8
C9–H17 1.058 1.092 118.0
C10–H18 1.071 1.091 63.9
C10–H19 1.088 1.089 11.1
C10–H20 1.084 1.090 18.7
C11–H21 1.071 1.092 61.3
C11–H22 1.036 1.090 191.6
C11–H23 1.122 1.090 -91.5

C=C(C)C(=C)CO/C=C/OC:

Energy above the relaxed shape: 484.4 kJ/mol

| atom | x (Å) | y (Å) | z (Å) | Fx (kJ/mol/Å) | Fy (kJ/mol/Å) | Fz (kJ/mol/Å) |
| --- | --- | --- | --- | --- | --- | --- |
| C1 | -2.840 | -0.262 | 1.235 | 359.4 | 149.1 | -180.6 |
| C2 | -2.698 | 0.390 | -0.059 | 155.3 | -335.6 | 545.8 |
| C3 | -3.896 | 0.755 | -0.732 | 9.7 | -346.6 | -209.9 |
| C4 | -1.375 | 0.487 | -0.659 | -567.0 | 400.3 | -675.2 |
| C5 | -1.301 | 1.091 | -1.939 | 569.5 | -298.9 | 280.8 |
| C6 | -0.343 | -0.031 | -0.036 | 1040.7 | 8.5 | 745.7 |
| O7 | 1.005 | 0.166 | -0.586 | -282.4 | 216.7 | -455.2 |
| C8 | 2.182 | -0.176 | -0.173 | -148.5 | -238.7 | 719.3 |
| C9 | 2.337 | -0.642 | 1.136 | 130.1 | 13.3 | -175.6 |
| O10 | 3.546 | -1.015 | 1.775 | -10.3 | 15.2 | -287.4 |
| C11 | 4.699 | -0.836 | 0.816 | -266.8 | -283.0 | -108.0 |
| H12 | -3.805 | -0.231 | 1.704 | -11.6 | -36.1 | 20.6 |
| H13 | -1.824 | -0.584 | 1.877 | -308.2 | 83.6 | -172.3 |
| H14 | -3.999 | 0.181 | -1.681 | 5.8 | 40.6 | 42.1 |
| H15 | -3.899 | 1.714 | -0.949 | -25.5 | 458.3 | -117.9 |
| H16 | -4.705 | 0.507 | -0.156 | -197.6 | -40.0 | 133.0 |
| H17 | -2.126 | 1.348 | -2.441 | -271.8 | 114.1 | -166.3 |
| H18 | -0.237 | 1.003 | -2.484 | -264.0 | 55.8 | 123.3 |
| H19 | -0.179 | -1.039 | 0.199 | -143.3 | -169.0 | 74.9 |
| H20 | -0.020 | 0.649 | 1.117 | -169.0 | -187.2 | -239.3 |
| H21 | 2.980 | -0.033 | -0.742 | 264.6 | 83.5 | -283.5 |
| H22 | 1.456 | -0.844 | 1.695 | -18.8 | -11.8 | 75.4 |
| H23 | 5.506 | -1.192 | 1.365 | 143.8 | -43.3 | 68.1 |
| H24 | 4.663 | -1.394 | -0.288 | -42.8 | 94.3 | 293.8 |
| H25 | 4.715 | 0.168 | 0.629 | 48.7 | 257.0 | -51.6 |

Bond to hydrogen, length, relaxed length, force on H away from its neighbour:
C1–H12 1.073 1.081 18.4
C1–H13 1.244 1.078 -362.2
C3–H14 1.114 1.091 -57.3
C3–H15 0.983 1.090 473.1
C3–H16 1.024 1.087 240.7
C5–H17 0.999 1.080 337.3
C5–H18 1.199 1.078 -294.5
C6–H19 1.048 1.096 156.9
C6–H20 1.377 1.096 -332.5
C8–H21 0.990 1.077 388.1
C9–H22 1.063 1.077 57.5
C11–H23 1.039 1.084 162.5
C11–H24 1.238 1.093 -303.4
C11–H25 1.021 1.093 262.8

O=C(/C=C/[C@@H](O)Oc1ccccc1)[C@@H]1CO1:

Energy above the relaxed shape: 510.8 kJ/mol

| atom | x (Å) | y (Å) | z (Å) | Fx (kJ/mol/Å) | Fy (kJ/mol/Å) | Fz (kJ/mol/Å) |
| --- | --- | --- | --- | --- | --- | --- |
| O1 | -1.717 | 0.739 | -3.576 | -74.5 | -398.9 | -364.7 |
| C2 | -1.749 | 1.603 | -2.818 | 236.4 | 481.9 | 281.7 |
| C3 | -0.987 | 1.442 | -1.455 | -268.6 | 146.3 | -237.2 |
| C4 | -0.462 | 0.269 | -1.239 | 95.3 | 584.7 | 956.5 |
| C5 | 0.242 | 0.039 | 0.140 | -123.0 | 116.7 | -214.1 |
| O6 | -0.175 | 1.039 | 1.019 | -29.9 | -50.5 | 85.3 |
| O7 | -0.021 | -1.252 | 0.506 | -361.7 | 97.4 | -318.3 |
| C8 | 0.720 | -1.839 | 1.350 | 149.8 | -123.7 | 362.2 |
| C9 | 1.488 | -1.137 | 2.228 | 424.5 | -169.4 | 319.3 |
| C10 | 2.430 | -1.887 | 3.159 | -401.2 | -131.6 | -155.1 |
| C11 | 2.175 | -3.294 | 3.263 | 204.1 | 122.8 | -153.5 |
| C12 | 1.346 | -4.023 | 2.266 | 115.4 | 1179.4 | 203.1 |
| C13 | 0.530 | -3.212 | 1.492 | 387.8 | -23.9 | 242.0 |
| C14 | -2.254 | 3.081 | -3.300 | 45.5 | -626.9 | 400.5 |
| C15 | -1.455 | 4.125 | -2.999 | 123.4 | 186.8 | 285.5 |
| O16 | -2.583 | 3.766 | -2.084 | -26.5 | 99.3 | -139.7 |
| H17 | -1.083 | 2.286 | -0.840 | 17.7 | 52.0 | 113.6 |
| H18 | -0.393 | -0.279 | -1.952 | 69.0 | -712.5 | -777.2 |
| H19 | 1.297 | 0.139 | 0.039 | 93.2 | 35.4 | -2.9 |
| H20 | -1.109 | 0.893 | 1.262 | 64.7 | 2.6 | -35.1 |
| H21 | 1.652 | -0.097 | 2.357 | -56.7 | 83.4 | -75.0 |
| H22 | 3.061 | -1.377 | 3.882 | -9.7 | 2.1 | -35.0 |
| H23 | 2.961 | -3.785 | 3.882 | -111.8 | -25.3 | -35.7 |
| H24 | 1.428 | -4.910 | 2.480 | -34.7 | -919.2 | 79.5 |
| H25 | -0.020 | -3.750 | 0.902 | -352.4 | -206.0 | -363.4 |
| H26 | -2.910 | 2.798 | -3.998 | -261.6 | 48.6 | -288.1 |
| H27 | -0.589 | 4.024 | -2.408 | 132.8 | -53.5 | -5.8 |
| H28 | -1.538 | 5.062 | -3.399 | -47.2 | 202.5 | -128.6 |

Bond to hydrogen, length, relaxed length, force on H away from its neighbour:
C3–H17 1.049 1.081 106.8
C4–H18 0.902 1.083 1052.6
C5–H19 1.065 1.094 96.0
O6–H20 0.976 0.963 -71.0
C9–H21 1.061 1.078 63.9
C10–H22 1.087 1.081 -27.9
C11–H23 1.114 1.081 -87.5
C12–H24 0.916 1.081 905.4
C13–H25 0.970 1.080 535.4
C14–H26 0.999 1.083 359.4
C15–H27 1.053 1.082 111.1
C15–H28 1.022 1.082 239.8

C=CC(=O)CCC(=O)[Si](C)(C)C:

Energy above the relaxed shape: 762.9 kJ/mol

| atom | x (Å) | y (Å) | z (Å) | Fx (kJ/mol/Å) | Fy (kJ/mol/Å) | Fz (kJ/mol/Å) |
| --- | --- | --- | --- | --- | --- | --- |
| C1 | -0.347 | 2.705 | 3.709 | -920.7 | -256.5 | 538.2 |
| C2 | -0.828 | 1.587 | 3.151 | 63.7 | 40.4 | -188.5 |
| C3 | -0.278 | 0.878 | 1.892 | 49.7 | -28.6 | 278.8 |
| O4 | -0.814 | -0.113 | 1.420 | -16.8 | 91.5 | 8.9 |
| C5 | 1.090 | 1.312 | 1.535 | 224.9 | 150.2 | -89.4 |
| C6 | 1.665 | 0.359 | 0.413 | -157.5 | 162.7 | -60.2 |
| C7 | 0.555 | 0.435 | -0.707 | 115.6 | 403.1 | -276.3 |
| O8 | 0.402 | 1.642 | -1.260 | 18.8 | -488.2 | 235.3 |
| Si9 | -0.182 | -1.101 | -1.656 | -25.4 | 36.3 | 27.8 |
| C10 | -1.966 | -0.800 | -1.835 | 308.4 | 821.5 | 774.4 |
| C11 | 0.441 | -1.266 | -3.378 | 338.5 | 315.9 | 6.0 |
| C12 | 0.103 | -2.641 | -0.726 | 1514.5 | 1746.6 | 1016.4 |
| H13 | 0.475 | 2.891 | 3.372 | 896.7 | 345.9 | -318.0 |
| H14 | -0.815 | 3.186 | 4.712 | 124.5 | -113.0 | -270.8 |
| H15 | -1.685 | 1.125 | 3.435 | -249.5 | -106.0 | 105.2 |
| H16 | 0.934 | 2.344 | 1.050 | 52.5 | -120.6 | 69.9 |
| H17 | 1.803 | 1.454 | 2.485 | -163.0 | -43.4 | -202.3 |
| H18 | 1.659 | -0.643 | 0.843 | 75.3 | -1.3 | -38.8 |
| H19 | 2.579 | 0.783 | -0.144 | -101.8 | -97.8 | 135.3 |
| H20 | -2.128 | 0.303 | -2.131 | 10.8 | -173.4 | -0.4 |
| H21 | -2.434 | -0.750 | -0.640 | 132.3 | -16.5 | -293.6 |
| H22 | -2.528 | -1.405 | -2.236 | -535.1 | -587.0 | -452.3 |
| H23 | 1.609 | -1.300 | -3.372 | -181.3 | -80.5 | -13.1 |
| H24 | -0.032 | -1.932 | -4.063 | -15.9 | -46.2 | -30.8 |
| H25 | 0.407 | -0.182 | -3.755 | -61.5 | -129.8 | 6.4 |
| H26 | 0.035 | -2.533 | 0.298 | -122.9 | -1.5 | 196.2 |
| H27 | 1.470 | -2.807 | -0.607 | -368.3 | 20.1 | -106.7 |
| H28 | -0.250 | -3.246 | -1.107 | -1006.6 | -1843.7 | -1058.2 |

Bond to hydrogen, length, relaxed length, force on H away from its neighbour:
C1–H13 0.908 1.081 1001.0
C1–H14 1.207 1.080 -318.4
C2–H15 1.014 1.083 288.6
C5–H16 1.151 1.091 -144.7
C5–H17 1.196 1.092 -263.0
C6–H18 1.090 1.088 -14.5
C6–H19 1.151 1.093 -182.3
C10–H20 1.153 1.089 -167.2
C10–H21 1.284 1.090 -322.0
C10–H22 0.918 1.091 912.0
C11–H23 1.169 1.091 -178.9
C11–H24 1.066 1.091 55.7
C11–H25 1.148 1.090 -122.8
C12–H26 1.032 1.092 202.6
C12–H27 1.382 1.091 -375.9
C12–H28 0.797 1.091 2350.2

CC(C)C1=CCC[C@@H]1C1CC1:

Energy above the relaxed shape: 147.5 kJ/mol

| atom | x (Å) | y (Å) | z (Å) | Fx (kJ/mol/Å) | Fy (kJ/mol/Å) | Fz (kJ/mol/Å) |
| --- | --- | --- | --- | --- | --- | --- |
| C1 | 0.000 | -1.164 | 2.822 | 258.0 | 334.6 | -100.9 |
| C2 | -0.432 | -0.687 | 1.376 | -335.1 | 119.9 | 435.3 |
| C3 | -1.455 | -1.690 | 0.958 | -183.3 | -44.2 | -206.6 |
| C4 | 0.554 | -0.434 | 0.399 | 293.5 | 54.7 | -128.5 |
| C5 | 1.873 | -0.717 | 0.457 | -71.8 | -98.9 | 176.8 |
| C6 | 2.562 | -0.399 | -0.792 | 227.0 | -62.0 | -87.8 |
| C7 | 1.659 | 0.624 | -1.495 | -46.0 | -220.5 | -100.0 |
| C8 | 0.266 | 0.232 | -0.938 | 78.0 | 293.6 | 160.3 |
| C9 | -0.597 | 1.478 | -0.843 | 126.4 | 110.4 | 290.4 |
| C10 | -2.101 | 1.448 | -0.979 | -69.2 | 179.1 | 274.1 |
| C11 | -1.290 | 2.079 | -1.988 | 144.3 | -130.9 | -296.7 |
| H12 | -0.774 | -1.177 | 3.556 | -72.7 | -28.5 | 4.1 |
| H13 | 0.564 | -2.060 | 2.755 | 21.6 | -103.0 | 13.3 |
| H14 | 0.757 | -0.356 | 3.201 | -110.2 | -135.1 | -43.7 |
| H15 | -1.020 | 0.326 | 1.609 | 102.3 | -174.8 | -69.2 |
| H16 | -1.038 | -2.695 | 0.831 | 23.0 | 16.8 | -6.6 |
| H17 | -1.921 | -1.398 | -0.047 | 49.5 | -49.9 | 121.9 |
| H18 | -2.287 | -1.817 | 1.667 | 31.7 | 34.0 | -11.6 |
| H19 | 2.382 | -1.257 | 1.310 | -66.9 | 71.1 | -101.5 |
| H20 | 2.721 | -1.374 | -1.373 | -27.5 | 127.4 | 40.3 |
| H21 | 3.595 | -0.034 | -0.570 | -63.3 | -8.4 | -41.3 |
| H22 | 1.698 | 0.489 | -2.622 | 1.5 | 60.7 | 132.1 |
| H23 | 1.880 | 1.616 | -1.158 | 24.7 | 56.6 | -11.1 |
| H24 | -0.237 | -0.417 | -1.522 | -146.1 | -237.1 | -228.3 |
| H25 | -0.149 | 2.192 | -0.023 | -105.2 | -112.7 | -161.8 |
| H26 | -2.661 | 2.151 | -0.268 | 67.6 | -129.3 | -117.1 |
| H27 | -2.507 | 0.506 | -1.137 | -90.5 | -130.8 | -32.5 |
| H28 | -1.084 | 1.599 | -2.972 | -49.3 | 0.9 | 81.8 |
| H29 | -1.287 | 3.097 | -2.135 | -12.3 | 206.2 | 15.1 |

Bond to hydrogen, length, relaxed length, force on H away from its neighbour:
C1–H12 1.067 1.090 55.9
C1–H13 1.061 1.091 97.6
C1–H14 1.170 1.090 -178.7
C2–H15 1.194 1.095 -212.1
C3–H16 1.095 1.091 -5.9
C3–H17 1.146 1.089 -139.8
C3–H18 1.100 1.090 -35.4
C5–H19 1.131 1.081 -140.7
C6–H20 1.146 1.093 -132.6
C6–H21 1.118 1.091 -69.4
C7–H22 1.136 1.090 -138.2
C7–H23 1.071 1.091 54.0
C8–H24 1.008 1.099 358.0
C9–H25 1.176 1.085 -221.3
C10–H26 1.146 1.079 -185.0
C10–H27 1.038 1.080 159.1
C11–H28 1.114 1.080 -81.8
C11–H29 1.029 1.079 201.9